A distorted molecule: calculated positions (Å) and forces (eV/Å, ±0.009); atoms in the order of the SMILES, hydrogens last

## COC(=O)[C@H](CN)C[S@@](C)=O

Energy above the relaxed shape: 1.405 eV

24
positions, forces
C 1.404 -3.354 -1.009 1.288 -0.687 0.739
O 1.486 -1.962 -0.702 -2.157 0.705 0.199
C 0.233 -1.307 -0.765 0.874 -3.194 -1.362
O -0.763 -1.903 -1.133 0.996 0.746 0.693
C 0.385 0.107 -0.501 -1.986 2.217 2.885
C 1.300 0.441 0.724 5.228 2.215 -7.440
N 1.086 -0.303 1.777 -2.024 -3.851 3.712
C -1.027 0.712 -0.104 2.053 -0.169 -2.431
S -1.070 2.441 -0.603 0.493 0.453 0.846
C -2.692 2.682 0.122 -1.036 0.144 -1.498
O -0.088 3.228 0.247 -0.998 -0.800 -0.771
H 2.441 -3.699 -0.769 -0.848 0.110 -0.760
H 0.760 -3.927 -0.327 -0.181 0.540 -0.207
H 1.092 -3.530 -2.040 0.216 0.048 0.178
H 0.656 0.605 -1.400 0.808 0.313 -0.768
H 2.446 0.240 0.264 -2.318 0.632 0.862
H 1.310 1.538 0.824 -0.479 -0.619 0.543
H 1.281 0.100 2.634 0.312 0.853 1.687
H 1.425 -1.259 1.780 -0.033 0.410 -0.355
H -1.171 0.622 0.918 -0.405 -0.178 1.966
H -1.764 0.198 -0.680 -0.821 -0.214 -0.254
H -3.469 2.044 -0.400 1.030 0.491 0.706
H -2.616 2.504 1.170 -0.074 -0.259 0.728
H -2.971 3.716 -0.062 0.060 0.094 0.100